# Calculated geometry (isolated molecules, Å, at the energy minimum)

## CN(N)[C@H]1C[C@H](N)[C@H]1C#C[C@@H]1Cc2ccsc2C1, C14H19N3S

Rotational constants (GHz): 0.833, 0.155, 0.141

37
CN(N)[C@H]1C[C@H](N)[C@H]1C#C[C@@H]1Cc2ccsc2C1 C14H19N3S
H -1.67 0.84 -0.57
H 1.05 -1.41 -2.75
C -1.05 -1.02 -2.37
C 1.53 3.65 4.69
H -1.43 -4.56 -1.56
C -1.00 -1.84 -1.04
H 0.30 2.23 5.74
H -2.00 -1.22 -2.89
C 1.63 2.27 2.67
C -0.24 -1.20 0.02
H 2.61 1.39 0.92
C 0.28 0.41 3.19
C -0.70 0.99 -3.60
H 0.34 -0.41 3.90
H -1.97 -2.17 -0.67
C -0.22 -2.93 -1.82
C 0.39 -0.64 0.89
H 0.02 -2.25 -3.94
H -0.77 0.54 2.93
H -0.68 -4.52 -3.00
S 2.27 3.78 3.14
C 0.09 -1.90 -2.92
C 0.89 1.70 3.66
H -1.65 0.87 -4.16
N -1.14 -3.94 -2.31
H -2.72 0.71 -1.83
H -0.48 2.04 -3.50
C 1.11 0.11 1.91
H 0.09 0.50 -4.17
H 1.99 -0.47 2.22
H 0.94 1.90 0.66
C 1.63 1.48 1.40
H 0.65 -3.33 -1.28
H 1.68 4.43 5.42
C 0.82 2.49 4.84
N -0.78 0.40 -2.28
N -1.80 1.07 -1.55

## CN(N)[C@H]1C[C@H]2CCC[C@H](B(O)O)C[C@H]2CO1, C11H23BN2O3

Rotational constants (GHz): 0.941, 0.258, 0.227

40
CN(N)[C@H]1C[C@H]2CCC[C@H](B(O)O)C[C@H]2CO1 C11H23BN2O3
H 3.17 -2.79 2.23
H -1.50 -0.63 0.27
H -1.07 -0.49 -2.19
H 1.52 0.79 -1.33
B -2.03 2.79 0.94
H 0.54 -3.71 0.07
C 0.16 0.78 0.30
N 2.42 -2.82 0.36
C -1.26 0.35 0.70
C -2.32 1.38 0.27
C 0.62 0.23 -1.05
C 1.01 -1.25 -0.93
C 2.00 -1.45 0.20
H -0.71 2.50 -1.79
H -3.27 2.23 -1.47
H -1.63 1.87 -3.13
H 2.91 -0.88 0.01
H 0.96 -3.46 1.78
H 0.13 0.37 -3.13
C -0.41 0.39 -2.18
H 1.76 -4.73 0.82
C -2.54 1.44 -1.25
C -1.30 1.64 -2.12
O -1.60 2.80 2.24
O 1.43 -0.98 1.43
H 3.98 -3.72 1.16
H 2.14 0.92 1.14
H -3.03 0.52 -1.57
H 1.45 -1.60 -1.86
O -2.19 4.00 0.33
H -1.31 0.24 1.78
H -3.27 1.06 0.71
C 1.36 -3.72 0.79
H -1.49 3.70 2.56
C 1.19 0.41 1.36
H -2.47 3.92 -0.58
H 0.85 0.72 2.35
N 3.52 -2.83 1.27
H 0.18 1.87 0.25
H 0.12 -1.84 -0.74

## CN(N)[C@H]1C[C@H]2CCC[C@H](B(O)O)C[C@@H]2CO1, C11H23BN2O3

Rotational constants (GHz): 1.043, 0.207, 0.190

40
CN(N)[C@H]1C[C@H]2CCC[C@H](B(O)O)C[C@@H]2CO1 C11H23BN2O3
C 0.47 2.41 0.82
H -1.03 0.85 -2.59
H 1.80 5.19 2.07
N 2.57 3.33 0.32
H 0.82 -0.39 2.47
B -0.40 -4.25 -0.27
N 1.26 3.60 0.83
H -0.69 0.48 2.18
H -0.14 -2.25 1.46
C -0.38 -2.70 -0.64
H 1.28 1.66 -1.00
O -1.00 -4.74 0.85
H -0.20 2.59 -1.19
H -1.37 -4.05 1.40
H 3.15 2.94 1.06
H -2.34 -1.02 -3.00
C -1.86 -1.05 -2.02
H 1.16 -0.62 0.05
H 0.57 -4.83 -1.85
O 0.14 -5.20 -1.08
H -2.32 -3.08 -1.55
C 0.30 1.84 -0.58
C 0.15 -0.43 0.42
H 0.61 -2.48 -1.06
C -0.52 0.55 -0.55
C -0.56 -1.77 0.57
H 0.19 -0.39 -2.36
C -0.75 0.00 -1.95
H 1.85 3.60 2.88
H -0.51 2.68 1.23
H -1.01 -2.91 -2.68
H 2.97 4.22 0.06
H -2.63 -0.77 -1.30
C 0.30 0.26 1.77
C 1.31 4.22 2.15
H -1.51 0.79 -0.13
H 0.29 4.38 2.51
C -1.42 -2.49 -1.76
O 1.07 1.44 1.68
H -1.63 -1.62 0.78

## CN(N)[C@H]1C[C@H]2CCC[C@@H](B(O)O)C[C@H]2CO1, C11H23BN2O3

Rotational constants (GHz): 0.783, 0.248, 0.222

40
CN(N)[C@H]1C[C@H]2CCC[C@@H](B(O)O)C[C@H]2CO1 C11H23BN2O3
H -3.10 -3.41 1.94
H 0.98 3.13 -0.49
H 2.68 1.43 1.38
H 0.44 1.35 1.90
H 1.13 -0.58 0.45
H 3.36 2.49 0.17
H -3.16 -0.09 -0.48
C 0.05 2.01 1.12
H -1.72 -3.26 0.83
H -0.88 -0.51 1.48
C 2.50 1.86 0.39
H 3.82 -0.74 -2.40
H 2.47 1.17 -1.64
N -3.21 -1.73 0.74
H 5.11 -0.95 0.63
N -4.06 -2.45 -0.16
C -2.41 -2.71 1.47
H 1.49 3.59 1.11
H -2.23 0.60 1.71
B 3.76 -0.19 -0.52
O -1.61 -1.35 -0.94
H -3.56 -2.60 -1.04
H 0.23 1.33 -1.69
C 1.24 2.73 0.49
C -0.82 1.19 0.17
H 1.37 -1.05 -1.20
H -1.84 -2.21 2.25
H -1.80 0.24 -2.23
H -1.56 1.86 -0.29
H -0.48 -0.91 -2.55
C -1.59 0.13 0.96
O 4.37 -0.34 0.69
C 2.48 0.72 -0.64
H -0.59 2.73 1.62
C -2.44 -0.73 0.05
O 4.29 -0.89 -1.58
C -0.06 0.54 -0.99
H -4.86 -1.86 -0.35
C -1.01 -0.37 -1.77
C 1.23 -0.18 -0.56

## CN(N)[C@H]1C[C@H]2CCC[C@@H](B(O)O)C[C@@H]2CO1, C11H23BN2O3

Rotational constants (GHz): 0.972, 0.226, 0.196

40
CN(N)[C@H]1C[C@H]2CCC[C@@H](B(O)O)C[C@@H]2CO1 C11H23BN2O3
H 1.32 -3.99 -3.23
O -2.47 3.56 0.99
C -1.29 -3.65 -2.77
H -2.89 4.40 1.17
H 0.29 2.20 3.52
C 0.90 -1.74 -0.39
H 0.94 2.62 0.03
H -1.58 -2.92 -3.54
C 0.29 0.65 -0.57
H 1.43 2.63 2.26
O -0.61 -0.99 -2.13
H -1.17 -2.27 -0.63
H 0.72 -2.55 -3.75
C 0.02 2.03 0.06
C -0.89 0.21 -1.42
C 0.62 -0.47 0.41
H -0.17 4.22 3.05
H -0.68 2.56 -0.59
C 1.75 -0.12 1.37
B -1.33 3.39 1.72
H -1.78 0.07 -0.79
H 0.53 -0.14 3.12
H -0.28 -0.66 1.02
H 1.78 -1.62 -1.02
N 1.02 -3.07 -2.93
O -0.98 4.41 2.57
H 1.07 -2.58 0.29
N -0.09 -3.26 -2.05
H 2.29 -1.04 1.64
C 1.26 0.53 2.67
H -1.12 -4.62 -3.25
H 2.09 0.59 3.37
H 1.14 0.75 -1.25
C -0.50 2.06 1.51
H -1.21 1.24 1.65
H 2.48 0.53 0.87
C -0.29 -2.08 -1.26
C 0.64 1.92 2.53
H -2.11 -3.76 -2.07
H -1.13 0.96 -2.18

## CN(N)c1ccc(C(N)(F)F)c(Cc2ccnnc2)c1CO, C14H17F2N5O

Rotational constants (GHz): 0.336, 0.233, 0.166

39
CN(N)c1ccc(C(N)(F)F)c(Cc2ccnnc2)c1CO C14H17F2N5O
C -0.04 2.11 0.09
H 1.34 -2.98 1.10
H 1.95 -3.98 -0.80
C 0.60 -2.66 -1.46
H 0.03 -0.53 -2.78
H -0.34 2.57 1.04
N -3.71 1.33 -3.00
F -0.66 -2.76 -1.97
H 1.40 1.77 4.59
F 1.37 -2.26 -2.54
C 0.41 0.69 0.35
H -4.70 -0.79 -0.75
C -2.61 -0.45 -1.21
C -2.40 1.16 -2.90
H 0.17 1.13 -2.27
H 2.95 2.10 2.34
H 1.68 2.93 0.10
C 0.67 -1.60 -0.40
N 0.97 -3.96 -1.03
H 1.64 -1.29 2.83
H -1.81 1.79 -3.56
H 1.79 3.21 2.66
O 0.96 2.89 -0.55
N 1.10 1.35 2.59
C -1.77 0.28 -2.02
C 1.26 -0.99 1.86
H 0.69 0.19 4.27
C -3.98 -0.25 -1.36
C 0.94 0.34 1.60
H 0.80 -4.61 -1.79
H -0.91 2.13 -0.56
C 0.29 -0.27 -0.66
C -0.26 0.16 -2.00
C 1.11 -1.95 0.87
H -2.24 -1.16 -0.49
N -4.52 0.61 -2.22
H 2.43 0.46 4.00
C 1.43 0.91 3.93
N 1.99 2.37 2.13